Calculated proton affinities (gas phase, 298.15 K, ±2 kJ/mol)

C=CC1CCC(OC(C)=O)CC1N(C)C

ion formed: atom | proton affinity (kJ/mol)
C=CC1CCC(OC(C)=O)CC1[NH+](C)C: N | 993
C=CC1CCC(OC(C)=[OH+])CC1N(C)C: O | 853
C=CC1CCC([OH+]C(C)=O)CC1N(C)C: O | 778

CC(=O)C(O)N(C)C

CC(=O)C(O)[NH+](C)C: N | 930
CC(=[OH+])C(O)N(C)C: O | 840

NC(=O)c1ccc2ccc(F)nc2c1

NC(=O)c1ccc2ccc(F)[nH+]c2c1: N | 900
NC(=[OH+])c1ccc2ccc(F)nc2c1: O | 884

c1ccc(Oc2cnn[nH]2)cc1

c1ccc(Oc2c[nH+]n[nH]2)cc1: N | 924
c1ccc(Oc2cn[nH+][nH]2)cc1: N | 883
c1ccc([OH+]c2cnn[nH]2)cc1: O | 699

OCN1CCC(F)C1

OC[NH+]1CCC(F)C1: N | 936

C=Cc1cc(N)n[nH]1

C=Cc1cc(N)[nH+][nH]1: N | 936
C=Cc1cc([NH3+])n[nH]1: N | 888

CC(=O)Oc1ccc2ccc(C(C)(C)C)cc2n1

CC(=O)Oc1ccc2ccc(C(C)(C)C)cc2[nH+]1: N | 976
CC(=O)[OH+]c1ccc2ccc(C(C)(C)C)cc2n1: O | 786

COC=CC=CC(F)F

C[OH+]C=CC=CC(F)F: O | 748

CSC1CCCCOC1

C[SH+]C1CCCCOC1: S | 865
CSC1CCCC[OH+]C1: O | 848

CN(C)CC(=O)NCBr

C[NH+](C)CC(=O)NCBr: N | 943

C=CC(OCC=CF)c1ccc(C)cc1

C=CC([OH+]CC=CF)c1ccc(C)cc1: O | 860